Conformers (computed, isolated molecules, atoms numbered as in the SMILES, hydrogens last, ±0.004 eV)

**COc1ccc(NCO)c(C(N)=O)c1C**

conformer	shape	ΔE (eV)
1	C1-O2-C3-C4 2°; C5-C6-N7-C8 -19°; C6-N7-C8-O9 81°; N7-C8-O9-H24 46°; C6-C10-C11-N12 130°; hydrogen bond N7-H···O13 1.99 Å	0.000
2	C1-O2-C3-C4 1°; C5-C6-N7-C8 -4°; C6-N7-C8-O9 -63°; N7-C8-O9-H24 -56°; C6-C10-C11-N12 129°; hydrogen bond N7-H···O13 2.03 Å	0.011
3	C1-O2-C3-C4 -2°; C5-C6-N7-C8 142°; C6-N7-C8-O9 -48°; N7-C8-O9-H24 89°; C6-C10-C11-N12 -92°; hydrogen bond O9-H···O13 2.00 Å	0.063
4	C1-O2-C3-C4 1°; C5-C6-N7-C8 106°; C6-N7-C8-O9 -64°; N7-C8-O9-H24 70°; C6-C10-C11-N12 -51°	0.073
5	C1-O2-C3-C4 -1°; C5-C6-N7-C8 -79°; C6-N7-C8-O9 -62°; N7-C8-O9-H24 -67°; C6-C10-C11-N12 -127°; hydrogen bond N7-H···O13 2.08 Å	0.093

**CC(=O)/N=C\S(C)(=O)=O**

conformer	shape	ΔE (eV)
1	C1-C2-N4-C5 -108°; N4-C5-S6-C7 -82°	0.000
2	C1-C2-N4-C5 -100°; N4-C5-S6-C7 130°	0.163

**NC[C@H]1CC[C@H](F)[C@@H](SB(O)O)C[C@H](F)[C@H]1[N+](=O)[O-]**

conformer	shape	ΔE (eV)
1	H20-N1-C2-C3 -156°; N1-C2-C3-C4 175°; C6-C8-S9-B10 -86°; C8-S9-B10-O11 -165°; S9-B10-O11-H31 -175°; hydrogen bond N1-H···O19 2.29 Å	0.000
2	H20-N1-C2-C3 -155°; N1-C2-C3-C4 175°; C6-C8-S9-B10 -88°; C8-S9-B10-O11 18°; S9-B10-O11-H31 17°; hydrogen bond N1-H···O19 2.29 Å	0.035
3	H20-N1-C2-C3 -54°; N1-C2-C3-C4 175°; C6-C8-S9-B10 -88°; C8-S9-B10-O11 -161°; S9-B10-O11-H31 7°	0.096
4	H20-N1-C2-C3 90°; N1-C2-C3-C4 179°; C6-C8-S9-B10 -79°; C8-S9-B10-O11 -179°; S9-B10-O11-H31 1°	0.180

**NC[C@H]1CC[C@@H](F)[C@H](SB(O)O)C[C@H](F)[C@H]1[N+](=O)[O-]**

conformer	shape	ΔE (eV)
1	H20-N1-C2-C3 57°; N1-C2-C3-C4 68°; C6-C8-S9-B10 153°; C8-S9-B10-O11 179°; S9-B10-O11-H31 0°	0.000
2	H20-N1-C2-C3 76°; N1-C2-C3-C4 65°; C6-C8-S9-B10 80°; C8-S9-B10-O11 180°; S9-B10-O11-H31 -179°	0.074
3	H20-N1-C2-C3 86°; N1-C2-C3-C4 174°; C6-C8-S9-B10 -56°; C8-S9-B10-O11 -140°; S9-B10-O11-H31 10°	0.143
4	H20-N1-C2-C3 -166°; N1-C2-C3-C4 61°; C6-C8-S9-B10 166°; C8-S9-B10-O11 -5°; S9-B10-O11-H31 -1°	0.238
5	H20-N1-C2-C3 69°; N1-C2-C3-C4 175°; C6-C8-S9-B10 -72°; C8-S9-B10-O11 -57°; S9-B10-O11-H31 -12°	0.265

**COC(=O)Cc1cccc(N[N+](=O)[O-])c1**

conformer	shape	ΔE (eV)
1	C1-O2-C3-O4 -1°; O2-C3-C5-C6 -97°; C3-C5-C6-C7 114°; C9-C10-N11-N12 60°; C10-N11-N12-O13 -28°	0.000
2	C1-O2-C3-O4 -2°; O2-C3-C5-C6 -91°; C3-C5-C6-C7 113°; C9-C10-N11-N12 -63°; C10-N11-N12-O13 28°	0.003
3	C1-O2-C3-O4 -1°; O2-C3-C5-C6 150°; C3-C5-C6-C7 -121°; C9-C10-N11-N12 -66°; C10-N11-N12-O13 28°	0.008
4	C1-O2-C3-O4 -1°; O2-C3-C5-C6 -91°; C3-C5-C6-C7 -74°; C9-C10-N11-N12 -120°; C10-N11-N12-O13 -28°	0.010
5	C1-O2-C3-O4 1°; O2-C3-C5-C6 86°; C3-C5-C6-C7 -89°; C9-C10-N11-N12 -118°; C10-N11-N12-O13 155°	0.020

**O=S(=O)(c1ccccc1)[C@H]1[C@H]2CCC[C@H]2C[C@H]2NCCCC[C@@H]12**

conformer	shape	ΔE (eV)
1	O1-S2-C4-C5 -30°; O1-S2-C10-C11 178°; S2 on C10 equatorial; C12 on C11 axial; C14 on C15 equatorial; N18 on C17 equatorial; C22 on C23 axial	0.000
2	O1-S2-C4-C5 -12°; O1-S2-C10-C11 -69°; S2 on C10 equatorial; C12 on C11 axial; C14 on C15 equatorial; N18 on C17 equatorial; C22 on C23 axial	0.013
3	O1-S2-C4-C5 166°; O1-S2-C10-C11 -73°; S2 on C10 equatorial; C12 on C11 axial; C14 on C15 equatorial; N18 on C17 equatorial; C22 on C23 axial	0.019
4	O1-S2-C4-C5 -30°; O1-S2-C10-C11 177°; S2 on C10 equatorial; C12 on C11 axial; C14 on C15 equatorial; N18 on C17 equatorial; C22 on C23 axial	0.149